Isomers (computed, gas phase, 298.15 K)

**C8H11Br (±0.8 kJ/mol)**

{"isomer": "Br/C=C/C=C\\C1CCC1", "delta_h_relative_to_the_lowest_isomer_listed_kj_per_mol": 7.4}
{"isomer": "Br/C=C\\C=C/C1CCC1", "delta_h_relative_to_the_lowest_isomer_listed_kj_per_mol": 6.1}
{"isomer": "Br/C=C/C=C/C1CCC1", "delta_h_relative_to_the_lowest_isomer_listed_kj_per_mol": 2.2}
{"isomer": "Br/C=C\\C=C\\C1CCC1", "delta_h_relative_to_the_lowest_isomer_listed_kj_per_mol": 0.0}

**C14H14N2O (±3 kJ/mol)**

{"isomer": "CN(c1ccccc1)c1cccc(/C=N/O)c1", "delta_h_relative_to_the_lowest_isomer_listed_kj_per_mol": 259.7}
{"isomer": "CC#CCN(C)C(=O)Cc1ccc(C#N)cc1", "delta_h_relative_to_the_lowest_isomer_listed_kj_per_mol": 240.6}
{"isomer": "Cc1ccc(C/C(=N\\O)c2ccncc2)cc1", "delta_h_relative_to_the_lowest_isomer_listed_kj_per_mol": 225.2}
{"isomer": "C=C(C)c1nccc(-c2ccc(OC)cc2)n1", "delta_h_relative_to_the_lowest_isomer_listed_kj_per_mol": 150.7}
{"isomer": "Nc1ccc([C@H](O)/C=C/c2ccncc2)cc1", "delta_h_relative_to_the_lowest_isomer_listed_kj_per_mol": 140.7}
{"isomer": "N=C(COc1ccccc1)c1ccc(N)cc1", "delta_h_relative_to_the_lowest_isomer_listed_kj_per_mol": 131.3}
{"isomer": "O=C(N[C@H]1CCN1)c1cccc2ccccc12", "delta_h_relative_to_the_lowest_isomer_listed_kj_per_mol": 107.2}
{"isomer": "CC(=O)NC1=CCC[C@H]1c1ccc(C#N)cc1", "delta_h_relative_to_the_lowest_isomer_listed_kj_per_mol": 79.1}
{"isomer": "CC(=O)Nc1ccc2ccc(C3CC3)nc2c1", "delta_h_relative_to_the_lowest_isomer_listed_kj_per_mol": 77.5}
{"isomer": "CC(=O)Cc1ccnc(Cc2ccccc2)n1", "delta_h_relative_to_the_lowest_isomer_listed_kj_per_mol": 72.0}
{"isomer": "CC(=O)Nc1cc(Cc2ccccc2)ccn1", "delta_h_relative_to_the_lowest_isomer_listed_kj_per_mol": 11.7}
{"isomer": "CC(=O)Nc1cc(N)cc(-c2ccccc2)c1", "delta_h_relative_to_the_lowest_isomer_listed_kj_per_mol": 0.0}

**C9H12O3S (±2 kJ/mol)**

{"isomer": "c1csc(COCOC[C@H]2CO2)c1", "delta_h_relative_to_the_lowest_isomer_listed_kj_per_mol": 149.2}
{"isomer": "CS(=O)(=O)COCc1ccccc1", "delta_h_relative_to_the_lowest_isomer_listed_kj_per_mol": 0.0}

**C7H6N4O2 (±2 kJ/mol)**

{"isomer": "O=C(Nc1cc[nH]c1)c1nnco1", "delta_h_relative_to_the_lowest_isomer_listed_kj_per_mol": 139.0}
{"isomer": "CC(=O)Nc1nc(O)cc(C#N)n1", "delta_h_relative_to_the_lowest_isomer_listed_kj_per_mol": 0.0}

**C20H33BrN2O (±1.4 kJ/mol)**

{"isomer": "CCO[C@]1([C@H](C)[C@@H]2[C@H]3CCC[C@H]32)C[C@@H](C(C)(C)CBr)NC[C@H]1C#N", "delta_h_relative_to_the_lowest_isomer_listed_kj_per_mol": 5.3}
{"isomer": "CCO[C@]1([C@H](C)[C@@H]2[C@H]3CCC[C@H]32)C[C@H](C(C)(C)CBr)NC[C@@H]1C#N", "delta_h_relative_to_the_lowest_isomer_listed_kj_per_mol": 0.0}

**C11H12S (±0.9 kJ/mol)**

{"isomer": "C=C(/C=C\\c1ccccc1)SC", "delta_h_relative_to_the_lowest_isomer_listed_kj_per_mol": 17.7}
{"isomer": "C=C(/C=C/c1ccccc1)SC", "delta_h_relative_to_the_lowest_isomer_listed_kj_per_mol": 0.0}